Bond strengths of COCCSCCCO (calculated, isolated molecules, 298.15 K, ±0.02 eV):

bond	radicals formed	bond dissociation enthalpy (eV)
C-S	[CH2]COC + OCCC[S]	3.276
C-S	COCC[S] + [CH2]CCO	3.289
C-C	[CH2]OC + [CH2]SCCCO	3.508
C-O	[CH3] + [O]CCSCCCO	3.640
C-C	[CH2]SCCOC + [CH2]CO	3.654
C-O	C[O] + [CH2]CSCCCO	3.760
C-C	[CH2]CSCCOC + [CH2]O	3.816
C-H	COCCS[CH]CCO + [H]	4.011
C-H	CO[CH]CSCCCO + [H]	4.057
C-H	COC[CH]SCCCO + [H]	4.116
C-H	COCCSCC[CH]O + [H]	4.128
C-O	[CH2]CCSCCOC + [OH]	4.176
C-H	COCCSC[CH]CO + [H]	4.219
C-H	[CH2]OCCSCCCO + [H]	4.224
O-H	COCCSCCC[O] + [H]	4.620